Computed proton affinities (isolated molecules, 298.15 K, ±0.6 kcal/mol):

**CN(C)c1cc(C(=O)O)cc(F)n1**

ion formed: atom, proton affinity (kcal/mol)
CN(C)c1cc(C(=O)O)cc(F)[nH+]1: N, 218.7
C[NH+](C)c1cc(C(=O)O)cc(F)n1: N, 215.4
CN(C)c1cc(C(O)=[OH+])cc(F)n1: O, 193.7

**CN(C)c1cc(C(=O)O)cc(O)n1**

C[NH+](C)c1cc(C(=O)O)cc(O)n1: N, 219.1
CN(C)c1cc(C(=O)O)cc(O)[nH+]1: N, 218.9
CN(C)c1cc(C(O)=[OH+])cc(O)n1: O, 198.3
CN(C)c1cc(C(=O)O)cc([OH2+])n1: O, 182.9